Calculated geometry (isolated molecules, Å, at the energy minimum):

CC(=O)N[C@H](CO)[C@@H]1C[C@@H]1Oc1cccc(NC(F)(F)F)c1NO, C14H18F3N3O4:

42
C14H18F3N3O4
H -2.327 -3.007 -0.069
H -0.354 2.015 0.939
C 2.505 -0.091 -0.585
O -0.511 1.251 2.751
N 2.099 0.825 3.495
H 1.151 1.525 -2.812
C -2.204 -2.232 0.683
H 2.609 -0.296 -1.638
H -1.030 0.903 -3.873
C -2.143 -0.846 0.098
C -2.091 0.468 -1.992
H -3.279 1.586 -3.384
H -2.051 1.262 -1.248
C -0.848 0.521 -2.879
F 4.143 0.542 4.432
O -2.047 0.147 0.812
H 1.145 1.040 3.756
O 0.417 1.134 -0.899
C 0.241 -0.514 -2.758
C 3.321 -0.313 1.685
H -3.029 -2.275 1.390
C 2.841 0.247 4.517
N 0.284 1.820 1.700
O -3.413 -0.466 -3.713
H -4.232 -0.417 -4.209
N -2.195 -0.770 -1.247
F 2.780 -1.101 4.566
H 4.285 -1.140 -0.031
C -3.343 0.646 -2.829
H -2.326 -1.612 -1.779
C 3.444 -0.563 0.326
F 2.389 0.695 5.687
H 0.752 -0.834 -3.654
C 1.423 0.637 -0.106
H 4.063 -0.692 2.369
H 0.120 -1.266 -1.993
C 0.472 0.880 -2.269
H -1.282 -2.410 1.235
C 2.253 0.453 2.154
H -4.214 0.679 -2.173
H -1.110 0.634 2.293
C 1.292 0.933 1.254

Rotational constants (GHz): 0.505, 0.123, 0.112

C[S@](=O)[C@@H]1CC[C@H](c2ccccc2)C1, C12H16OS:

30
C12H16OS
C 1.283 0.682 0.629
H 1.545 1.975 2.317
C 4.036 0.210 0.850
H -0.492 1.635 1.290
H 3.970 1.562 2.514
C -0.193 0.943 0.498
C -2.287 -0.092 -0.298
H -2.675 -3.593 -1.371
C -1.062 -0.329 0.605
H -1.926 -2.873 0.075
O -0.949 -1.451 -2.167
C 3.294 -0.417 -0.148
H -3.682 -2.655 -0.238
C 2.035 1.303 1.624
H -1.350 -0.539 1.634
H -0.489 -1.180 0.235
C -2.694 -2.750 -0.685
C -0.608 1.553 -0.846
C -2.114 1.319 -0.887
H 1.359 -0.679 -1.036
H -2.624 2.036 -0.241
H -2.543 1.410 -1.886
H -0.332 2.603 -0.926
C 1.929 -0.184 -0.258
H 3.779 -1.089 -0.843
H -0.128 1.004 -1.657
S -2.341 -1.290 -1.668
H 5.099 0.027 0.933
C 3.403 1.071 1.736
H -3.243 -0.209 0.214

Rotational constants (GHz): 1.311, 0.347, 0.313

C[S@](=O)[C@@H]1CC[C@@H](c2ccccc2)C1, C12H16OS:

30
C12H16OS
H 1.417 2.628 -0.144
C 0.305 -1.657 1.771
C -1.176 -3.495 2.257
H -0.333 -0.536 -1.384
C -1.760 -3.344 1.006
S 0.036 2.839 -2.043
C -0.057 1.006 0.061
H 0.191 1.081 1.121
H 0.318 -2.756 3.610
H -2.566 -3.996 0.701
H 2.911 1.298 -1.423
O -0.992 1.934 -2.618
H 1.110 -1.004 2.083
H 2.016 -1.261 -1.336
C -0.836 3.981 -0.967
H -1.103 1.284 -0.063
H -1.764 -2.238 -0.834
C 1.698 -0.409 -0.737
C 0.900 1.891 -0.759
H -0.115 4.613 -0.449
H -1.524 -4.266 2.931
C -0.270 -1.498 0.507
C -1.307 -2.353 0.140
C 0.198 -0.424 -0.436
C -0.141 -2.647 2.638
C 1.889 0.927 -1.453
H 1.608 0.812 -2.503
H -1.451 3.426 -0.262
H -1.466 4.588 -1.612
H 2.265 -0.426 0.197

Rotational constants (GHz): 1.468, 0.294, 0.281

COC(=O)C(F)(F)c1ccc(NCn2cccn2)cc1, C13H13F2N3O2:

33
C13H13F2N3O2
C 2.147 -0.316 -2.408
C -2.163 0.927 2.381
H -0.619 0.853 6.131
H 1.782 1.717 -2.285
H -1.248 3.012 0.939
H 2.560 -0.828 -1.537
H 0.169 -0.155 -4.404
H 0.481 -1.319 -0.714
C -1.253 0.879 1.190
H 0.799 1.004 5.078
C -0.866 2.069 0.575
C -0.750 -0.329 0.728
C -1.378 1.246 3.664
C 0.003 2.041 -0.501
C 0.122 -0.365 -0.354
C -0.019 -2.393 -4.419
H 0.295 -0.609 5.662
N 1.354 -1.323 -3.093
O -1.206 2.363 4.066
C 0.509 0.825 -0.976
C 0.698 -3.273 -3.589
H -0.764 -2.631 -5.156
O -0.871 0.140 4.198
H 0.640 -4.347 -3.534
F -3.096 1.894 2.229
N 1.359 0.831 -2.077
H -1.045 -1.251 1.206
C -0.042 0.371 5.347
C 0.435 -1.141 -4.067
N 1.531 -2.620 -2.783
H 2.965 0.009 -3.049
F -2.820 -0.247 2.536
H 0.293 2.965 -0.984

Rotational constants (GHz): 0.740, 0.147, 0.144

O[C@H](c1cccnn1)[C@@H]1CNCCCS1, C10H15N3OS:

30
C10H15N3OS
H 2.010 -1.321 -3.315
C -1.411 3.932 1.784
H 1.191 -3.563 -2.406
C -0.108 -0.011 1.686
C 1.060 -2.609 -1.894
N -1.777 1.676 1.858
H 0.618 4.637 1.600
C -0.474 1.457 1.726
C 0.399 -0.200 -2.424
H 0.981 -2.291 0.702
N -0.142 -2.675 -1.064
H 0.916 -0.139 2.047
C -0.002 -2.077 0.257
C 0.999 -1.500 -2.941
H -0.423 -3.636 -0.951
H 0.624 0.622 -3.102
H 0.393 -1.827 -3.789
H -0.761 -2.505 0.910
H -1.800 -0.276 2.532
O -0.951 -0.739 2.550
S 0.992 0.318 -0.793
H 1.513 2.276 1.532
H -1.203 -0.337 -0.131
C -0.030 3.775 1.663
H -0.684 -0.283 -2.349
C -0.206 -0.568 0.254
H -1.868 4.911 1.810
C 0.459 2.491 1.629
N -2.261 2.917 1.884
H 1.944 -2.458 -1.265

Rotational constants (GHz): 1.118, 0.329, 0.283

C[Si](C)(C)N(Cc1nnsc1C(=O)O)c1cnnc(S(N)(=O)=O)c1, C11H16N6O4S2Si:

40
C11H16N6O4S2Si
H 2.413 -2.487 -1.853
H 0.040 0.829 1.747
H -1.525 -1.052 -3.033
N 0.299 -2.957 1.304
H -0.256 3.080 2.959
N -3.098 1.773 -1.686
N 0.049 -2.436 2.509
C 0.361 -0.751 0.277
N 0.335 -1.378 5.266
H 0.787 1.980 -1.504
H 1.166 0.390 -4.645
H -0.824 -2.528 -2.367
N 0.542 0.023 -0.844
C 0.104 -0.223 1.539
C 0.434 -2.167 0.252
C -0.046 -1.119 2.583
S -0.469 -0.469 4.188
Si 0.819 -0.636 -2.479
H 1.335 -1.236 5.218
C 2.417 -1.599 -2.482
H 3.240 -0.962 -2.155
N -1.846 1.461 -1.743
H 0.839 1.817 0.234
H 0.622 -2.699 -0.668
H 0.082 -2.355 5.185
O -1.858 -0.704 4.383
O 0.076 0.852 4.252
C -1.616 2.978 1.673
H 0.113 1.418 -3.677
H 2.635 -1.922 -3.503
O -2.478 3.400 2.396
O -0.318 2.913 2.006
C -0.629 -1.673 -3.012
C 1.009 0.799 -3.645
H 1.872 1.424 -3.414
C 0.338 1.463 -0.662
H -0.454 -2.052 -4.021
C -1.895 2.453 0.319
S -3.487 2.532 -0.261
C -1.127 1.820 -0.635

Rotational constants (GHz): 0.239, 0.173, 0.116